Calculated positions (Å) and forces (kcal/mol/Å, ±0.2), a distorted molecule. Atoms in the order of the SMILES, hydrogens last

# C/C=C\C(C)=O

Energy above the relaxed shape: 54.7 kcal/mol

atom x y z Fx Fy Fz
C1 1.378 -1.913 0.269 -80.8 -48.7 194.0
C2 0.143 -1.103 0.989 19.3 -71.1 10.4
C3 -0.421 0.022 0.539 -64.5 -26.6 100.0
C4 -0.164 0.809 -0.537 170.0 42.9 -137.5
C5 -0.912 2.062 -0.820 -59.3 -55.6 -101.4
O6 0.936 0.578 -1.312 -111.9 16.2 69.9
H7 1.526 -1.323 -0.474 38.7 61.9 -124.2
H8 1.048 -2.983 0.245 12.2 25.4 -16.8
H9 2.121 -1.818 1.115 -4.6 -5.3 -29.7
H10 -0.336 -1.611 1.931 25.6 26.5 -41.8
H11 -1.253 0.401 1.206 19.0 -9.1 -19.7
H12 -2.001 1.592 -0.997 40.8 31.6 8.8
H13 -1.012 2.764 -0.057 3.7 25.4 27.8
H14 -0.616 2.466 -1.893 -8.1 -13.5 60.3